## Electron affinities of radicals, calculated (isolated molecules, 298.15 K, from a machine-learned potential, ±3 kJ/mol)

radical: anion; electron affinity (kJ/mol)
- [CH2]C(=O)Nc1cc(OC(C)=O)oc1N(C)C: [CH2-]C(=O)Nc1cc(OC(C)=O)oc1N(C)C; 175
- CC(=O)[N]c1cc(OC(C)=O)oc1N(C)C: CC(=O)[N-]c1cc(OC(C)=O)oc1N(C)C; 216
- [CH2]C(=O)Oc1cc(NC(C)=O)c(N(C)C)o1: [CH2-]C(=O)Oc1cc(NC(C)=O)c(N(C)C)o1; 234
- CSCC=Cc1cccc([S])c1: CSCC=Cc1cccc([S-])c1; 243
- CCC[N]S(=O)(=O)c1cccc(C(=O)O)c1: CCC[N-]S(=O)(=O)c1cccc(C(=O)O)c1; 317
- CP(C)Cc1cccc(B([O])O)c1: CP(C)Cc1cccc(B([O-])O)c1; 327
- CCCNS(=O)(=O)c1cccc(C([O])=O)c1: CCCNS(=O)(=O)c1cccc(C(=O)[O-])c1; 391